Relaxed molecules: calculated positions (Å); atoms in the order of the SMILES, hydrogens last

20
C9H7NO2S
N 0.203 -5.345 2.405
C -0.165 -4.317 2.019
C -0.631 -3.047 1.562
C -0.246 -2.528 0.392
C -0.771 -1.201 -0.014
O -1.534 -0.537 0.641
O -0.283 -0.851 -1.211
C -0.687 0.458 -1.681
C 0.148 1.537 -1.087
C -0.116 2.278 0.033
C 0.917 3.205 0.333
C 1.945 3.145 -0.565
S 1.663 1.971 -1.773
H -1.314 -2.500 2.197
H 0.435 -3.036 -0.273
H -1.733 0.611 -1.434
H -0.565 0.400 -2.759
H -1.012 2.143 0.620
H 0.899 3.884 1.171
H 2.848 3.731 -0.581

Bonds of each atom but hydrogen, with their lengths:
N1: C2 1.158
C2: N1 1.158, C3 1.428
C3: C2 1.428, C4 1.337, H14 1.081
C4: C3 1.337, C5 1.484, H15 1.079
C5: C4 1.484, O6 1.205, O7 1.339
O6: C5 1.205
O7: C5 1.339, C8 1.448
C8: O7 1.448, C9 1.488, H16 1.086, H17 1.086
C9: C8 1.488, C10 1.369, S13 1.719
C10: C9 1.369, C11 1.420, H18 1.080
C11: C10 1.420, C12 1.366, H19 1.079
C12: C11 1.366, S13 1.708, H20 1.077
S13: C9 1.719, C12 1.708

Double bonds: C3=C4, C5=O6
Triple bond: N1#C2
Aromatic bonds: C9:C10, C9:S13, C10:C11, C11:C12, C12:S13

C3=C4 E: C2 and C5 on opposite sides

SMILES: N#C/C=C/C(=O)OCc1cccs1

17
C8H7NS
C -0.884 -0.027 -2.771
C -0.512 -0.876 -2.000
C -0.063 -1.886 -1.081
N 1.315 -1.823 -0.548
C 0.195 -1.524 0.346
C -0.018 -0.141 0.820
C 0.905 0.859 0.957
C 0.340 2.069 1.444
C -1.000 1.961 1.674
S -1.583 0.399 1.289
H -1.213 0.723 -3.446
H -0.400 -2.892 -1.292
H 1.723 -0.949 -0.861
H 0.013 -2.304 1.073
H 1.953 0.729 0.731
H 0.904 2.972 1.620
H -1.675 2.714 2.042

Bonds of each atom but hydrogen, with their lengths:
C1: C2 1.206, H11 1.061
C2: C1 1.206, C3 1.437
C3: C2 1.437, N4 1.479, C5 1.495, H12 1.082
N4: C3 1.479, C5 1.464, H13 1.014
C5: C3 1.495, N4 1.464, C6 1.477, H14 1.082
C6: C5 1.477, C7 1.368, S10 1.721
C7: C6 1.368, C8 1.421, H15 1.080
C8: C7 1.421, C9 1.364, H16 1.079
C9: C8 1.364, S10 1.711, H17 1.076
S10: C6 1.721, C9 1.711

Triple bond: C1#C2
Aromatic bonds: C6:C7, C6:S10, C7:C8, C8:C9, C9:S10

SMILES: C#C[C@H]1N[C@H]1c1cccs1